**Conformers, computed (gas phase, atoms numbered as in the SMILES, hydrogens last, ±0.4 kJ/mol)**

OC[C@H]1CCC[C@@H]1COc1ncns1

| conformer | shape | ΔE (kJ/mol) |
| --- | --- | --- |
| 1 | H15-O1-C2-C3 64°; O1-C2-C3-C4 167°; C6-C7-C8-O9 168°; C7-C8-O9-C10 -175°; C8-O9-C10-N11 -1° | 0.00 |
| 2 | H15-O1-C2-C3 -174°; O1-C2-C3-C4 -60°; C6-C7-C8-O9 -177°; C7-C8-O9-C10 180°; C8-O9-C10-N11 -1° | 0.19 |
| 3 | H15-O1-C2-C3 73°; O1-C2-C3-C4 -63°; C6-C7-C8-O9 -177°; C7-C8-O9-C10 176°; C8-O9-C10-N11 -1° | 1.95 |
| 4 | H15-O1-C2-C3 -179°; O1-C2-C3-C4 -57°; C6-C7-C8-O9 172°; C7-C8-O9-C10 103°; C8-O9-C10-N11 2° | 2.49 |
| 5 | H15-O1-C2-C3 179°; O1-C2-C3-C4 -62°; C6-C7-C8-O9 62°; C7-C8-O9-C10 -178°; C8-O9-C10-N11 1° | 4.02 |

COC(=O)CC(Cl)Cl

| conformer | shape | ΔE (kJ/mol) |
| --- | --- | --- |
| 1 | C1-O2-C3-O4 -1°; O2-C3-C5-C6 148°; C3-C5-C6-Cl7 169° | 0.00 |
| 2 | C1-O2-C3-O4 2°; O2-C3-C5-C6 46°; C3-C5-C6-Cl7 60° | 2.24 |
| 3 | C1-O2-C3-O4 0°; O2-C3-C5-C6 -180°; C3-C5-C6-Cl7 63° | 12.84 |
| 4 | C1-O2-C3-O4 -2°; O2-C3-C5-C6 -95°; C3-C5-C6-Cl7 -62° | 13.87 |
| 5 | C1-O2-C3-O4 -179°; O2-C3-C5-C6 166°; C3-C5-C6-Cl7 166° | 33.24 |

C=CC/C=C/[C@H](OC=C)C(C)=O

| conformer | shape | ΔE (kJ/mol) |
| --- | --- | --- |
| 1 | C1-C2-C3-C4 118°; C2-C3-C4-C5 117°; C4-C5-C6-O7 -135°; C5-C6-O7-C8 169°; C6-O7-C8-C9 2° | 0.00 |
| 2 | C1-C2-C3-C4 -116°; C2-C3-C4-C5 -115°; C4-C5-C6-O7 6°; C5-C6-O7-C8 167°; C6-O7-C8-C9 164° | 4.95 |
| 3 | C1-C2-C3-C4 8°; C2-C3-C4-C5 -117°; C4-C5-C6-O7 3°; C5-C6-O7-C8 167°; C6-O7-C8-C9 164° | 5.14 |
| 4 | C1-C2-C3-C4 -116°; C2-C3-C4-C5 -116°; C4-C5-C6-O7 -127°; C5-C6-O7-C8 79°; C6-O7-C8-C9 0° | 7.12 |
| 5 | C1-C2-C3-C4 116°; C2-C3-C4-C5 -15°; C4-C5-C6-O7 -134°; C5-C6-O7-C8 78°; C6-O7-C8-C9 -1° | 8.33 |